## Calculated deprotonation enthalpies (gas phase, 298.15 K, ±0.6 kcal/mol)

### CC(=O)OC1CC(N(C)C)C(=O)O1

ion formed: atom; deprotonation enthalpy (kcal/mol)
CC(=O)OC1C[C-](N(C)C)C(=O)O1: C; 359.5
[CH2-]C(=O)OC1CC(N(C)C)C(=O)O1: C; 359.7

### OC(O)(Cc1cccs1)c1ccncc1

[O-]C(O)(Cc1cccs1)c1ccncc1: O; 345.7

### CC(C)(C)c1ccccc1S

CC(C)(C)c1ccccc1[S-]: S; 337.5